# Computed isomers (isolated molecules, 298.15 K)

## C14H21N3O3S (±1.3 kJ/mol)

isomer: ΔH relative to the lowest isomer listed (kJ/mol)
O=C(Nc1cnsc1)O[C@@]12CCCNCC[C@@H]1OCCC2: 9.6
O=C(Nc1cnsc1)O[C@@]12CCCNCC[C@H]1OCCC2: 0.0

## C5H7NOS (±1.5 kJ/mol)

C#CCN(C=O)CS: 146.5
CC(=O)CSCC#N: 9.6
CC#CC[C@@H](S)N=O: 344.7
CC#C[C@@H](CS)N=O: 351.1
N#CCCSCC=O: 31.7
C#C[C@@H](CSC)N=O: 379.9
N#C[C@@H](S)C[C@@H]1CO1: 125.0
C#CC[C@@H](CS)N=O: 356.6
CC(=O)CCN=C=S: 0.0
C[S@@](=O)n1cccc1: 85.9
C#CCSCC(N)=O: 93.4
N#CCSC[C@@H]1CO1: 127.3

## C7H16ClN3 (±0.9 kJ/mol)

CN[C@@]1(NN)CC[C@H](C)[C@H]1Cl: 6.5
CN[C@@]1(NN)CC[C@H](C)[C@@H]1Cl: 1.5
CN[C@@]1(NN)CC[C@@H](C)[C@@H]1Cl: 0.0
CN[C@@]1(NN)CC[C@@H](C)[C@H]1Cl: 3.0

## C3H2FNO2 (±1.4 kJ/mol)

Oc1cnc(F)o1: 0.0
Oc1cc(F)no1: 83.6

## C13H16N2O3 (±1.2 kJ/mol)

C[C@@H]1C[C@H](C=O)CC[C@@H]1OC(=O)c1ncccn1: 0.0
C[C@@H]1C[C@@H](C=O)CC[C@@H]1OC(=O)c1ncccn1: 0.0
C[C@@H]1C[C@@H](C=O)CC[C@H]1OC(=O)c1ncccn1: 1.3
C[C@@H]1C[C@H](C=O)CC[C@H]1OC(=O)c1ncccn1: 0.2

## C14H12N4O5S (±4 kJ/mol)

CNc1cnc(Sc2c(C(=O)OC)ccc(C=O)c2[N+](=O)[O-])cn1: 0.0
CCc1ncc(COC#Cc2nsnc2C(=O)OC)cc1[N+](=O)[O-]: 174.9